Calculated proton affinities of NC(S)C(=O)OCO (isolated molecules, 298.15 K, from a machine-learned potential, ±1.9 kJ/mol)

ion formed,atom,proton affinity (kJ/mol)
[NH3+]C(S)C(=O)OCO,N,883
NC(S)C(=[OH+])OCO,O,845